Calculated isomers (isolated molecules, 298.15 K)

C10H10FNO (±0.2 kcal/mol):

| isomer | enthalpy above the lowest of these (kcal/mol) |
| --- | --- |
| Nc1ccc(CC(=O)/C=C/F)cc1 | 0.0 |
| Nc1ccc(CC(=O)/C=C\F)cc1 | 1.5 |

C5H10N2O2 (±0.4 kcal/mol):

| isomer | enthalpy above the lowest of these (kcal/mol) |
| --- | --- |
| CC(=O)N/C=C\[C@@H](N)O | 0.0 |
| NCC/N=C/CC(=O)O | 1.9 |
| NC/C=N/CCC(=O)O | 2.0 |
| NC[C@@H](O)/C=C/C(N)=O | 2.1 |
| CN(/C=C/C(=O)O)CN | 2.1 |
| CO/C=N/CNC(C)=O | 5.9 |
| CC(=O)OC/N=C/CN | 10.0 |
| NC/C=C\OCC(N)=O | 12.3 |
| CN(C)C/N=C/C(=O)O | 15.3 |
| COC/C=N/CC(N)=O | 16.0 |
| COC(=O)/C=N/CCN | 18.2 |
| CCN(C)/C=C/[N+](=O)[O-] | 77.5 |

C5H12BrNOSi (±0.4 kcal/mol):

| isomer | enthalpy above the lowest of these (kcal/mol) |
| --- | --- |
| C[Si](C)(C)/C(CBr)=N\O | 0.0 |
| C[Si](C)(C)C[C@@H](Br)N=O | 16.3 |

C8H14N2O3 (±0.6 kcal/mol):

| isomer | enthalpy above the lowest of these (kcal/mol) |
| --- | --- |
| CC(=O)N[C@@H]1CCN(CO)C(=O)C1 | 0.0 |
| CN(C)[C@@H]1CCN(C(=O)O)C(=O)C1 | 3.4 |
| CC(=O)N[C@@H]1CO[C@H](NC(C)=O)C1 | 3.8 |
| COC(=O)[C@@H]1CCN(CN)C(=O)C1 | 8.3 |
| COC(=O)N1CC[C@@H](CN)CC1=O | 10.4 |
| CC(=O)NN1CC[C@@H](CO)CC1=O | 23.1 |
| CO[C@@H]1CCN(NC(C)=O)C(=O)C1 | 32.0 |
| CC(=O)ON1CC[C@@H](CN)CC1=O | 41.0 |
| CON1CC[C@@H](NC(C)=O)CC1=O | 44.0 |
| CC(C)N1CC[C@@H]([N+](=O)[O-])CC1=O | 68.5 |
| CN(C)[C@@H]1C[C@@H]([N+](=O)[O-])CCC1=O | 90.1 |
| CN(C)[C@@H]1CCC(=O)[C@@H]([N+](=O)[O-])C1 | 92.7 |